**Calculated electron affinities of radicals (isolated molecules, 298.15 K, from a machine-learned potential, ±2 kJ/mol)**

radical: anion | electron affinity (kJ/mol)
CC1CCN(C([O])=O)CC1: CC1CCN(C(=O)[O-])CC1 | 318.1